Enthalpies of isomers, computed (isolated molecules, 298.15 K, from a machine-learned potential, ±0.8 kJ/mol):

C7H7BO3:

{"isomer": "C#C/C(=C/C=C)C(=O)B(O)O", "delta_h_relative_to_the_lowest_isomer_listed_kj_per_mol": 15}
{"isomer": "C#C/C(=C\\C=C)C(=O)B(O)O", "delta_h_relative_to_the_lowest_isomer_listed_kj_per_mol": 0}

C5H8O3:

{"isomer": "CO/C(O)=C\\C(C)=O", "delta_h_relative_to_the_lowest_isomer_listed_kj_per_mol": 60}
{"isomer": "CO/C(O)=C/C(C)=O", "delta_h_relative_to_the_lowest_isomer_listed_kj_per_mol": 0}